# Reaction enthalpies from bond strengths (computed, isolated molecules, 298.15 K, bond dissociation enthalpies in kJ/mol, machine-learned potential, ±2 kJ/mol)

OC(=Cc1ccc(F)cc1)CCCl + hydrogen bromide, Br → OC(=CBr)CCCl + fluorobenzene, Fc1ccccc1; broken C-C in OC(=Cc1ccc(F)cc1)CCCl 499.3, Br-H in hydrogen bromide, Br 364.7; formed C-Br in OC(=CBr)CCCl 353.4, C-H in fluorobenzene, Fc1ccccc1 475.6; ΔH 864.0 - 829.0 = 35.0 kJ/mol

OC(=Cc1cccs1)CCF + hydrogen chloride, Cl → FCCl + CC(O)=Cc1cccs1; broken C-C in OC(=Cc1cccs1)CCF 309.3, Cl-H in hydrogen chloride, Cl 431.1; formed C-Cl in FCCl 355.1, C-H in CC(O)=Cc1cccs1 353.5; ΔH 740.4 - 708.6 = 31.8 kJ/mol

OC(=Cc1cccs1)COC(F)(F)F + chlorine, ClCl → hydrogen chloride, Cl + OC(=Cc1sccc1Cl)COC(F)(F)F; broken H-C in OC(=Cc1cccs1)COC(F)(F)F 474.8, Cl-Cl in chlorine, ClCl 242.0; formed H-Cl in hydrogen chloride, Cl 431.1, C-Cl in OC(=Cc1sccc1Cl)COC(F)(F)F 402.0; ΔH 716.8 - 833.1 = -116.3 kJ/mol